Reaction thermochemistry (calculated, isolated molecules, 298.15 K, machine-learned potential, ±0.05 eV)

| reaction | type | ΔH (eV) | Gibbs energy of reaction (eV) |
| --- | --- | --- | --- |
| COc1ccc2cc(-c3ccccc3)oc2c1 + O[N+](=O)[O-] = COc1ccc2cc(-c3ccc([N+](=O)[O-])cc3)oc2c1 + O | nitration of the aromatic ring with nitric acid | -1.337 | -1.268 |